Effects of one substituent (computed, gas phase, 298.15 K, ±0.5 kcal/mol)

Bond dissociation enthalpy:

| substituent | molecule | product | bond dissociation enthalpy (kcal/mol) |
| --- | --- | --- | --- |
| 4-pyridyl | Oc1ccnc(-c2ccncc2)n1 | Oc1c[c]nc(-c2ccncc2)n1 + [H] | 107.9 |
| amino | Nc1nccc(O)n1 | Nc1n[c]cc(O)n1 + [H] | 107.7 |
| carbamoyl | NC(=O)c1nccc(O)n1 | NC(=O)c1n[c]cc(O)n1 + [H] | 108.7 |
| cyano | N#Cc1nccc(O)n1 | N#Cc1n[c]cc(O)n1 + [H] | 109.3 |
| ethyl | CCc1nccc(O)n1 | CCc1n[c]cc(O)n1 + [H] | 107.6 |
| benzyl | Oc1ccnc(Cc2ccccc2)n1 | Oc1c[c]nc(Cc2ccccc2)n1 + [H] | 107.7 |
| tert-butyl | CC(C)(C)c1nccc(O)n1 | CC(C)(C)c1n[c]cc(O)n1 + [H] | 107.1 |
| acetoxy | CC(=O)Oc1nccc(O)n1 | CC(=O)Oc1n[c]cc(O)n1 + [H] | 108.9 |
| ethynyl | C#Cc1nccc(O)n1 | C#Cc1n[c]cc(O)n1 + [H] | 108.1 |
| acetyl | CC(=O)c1nccc(O)n1 | CC(=O)c1n[c]cc(O)n1 + [H] | 108.3 |
| H | Oc1ccncn1 | Oc1c[c]ncn1 + [H] | 108.0 |
| dimethylamino | CN(C)c1nccc(O)n1 | CN(C)c1n[c]cc(O)n1 + [H] | 106.9 |

| substituent | molecule | product | bond dissociation enthalpy (kcal/mol) |
| --- | --- | --- | --- |
| carboxy | O=C(O)CCC(=O)OO | O=C(O)[CH]CC(=O)OO + [H] | 96.2 |
| methoxycarbonyl | COC(=O)CCC(=O)OO | COC(=O)[CH]CC(=O)OO + [H] | 96.3 |
| benzyl | O=C(CCCc1ccccc1)OO | O=C(C[CH]Cc1ccccc1)OO + [H] | 99.9 |
| H | CCC(=O)OO | [CH2]CC(=O)OO + [H] | 102.2 |
| isopropyl | CC(C)CCC(=O)OO | CC(C)[CH]CC(=O)OO + [H] | 100.3 |
| phenyl | O=C(CCc1ccccc1)OO | O=C(C[CH]c1ccccc1)OO + [H] | 89.5 |
| trifluoromethyl | O=C(CCC(F)(F)F)OO | O=C(C[CH]C(F)(F)F)OO + [H] | 103.0 |
| methylthio | CSCCC(=O)OO | CS[CH]CC(=O)OO + [H] | 93.2 |

Deprotonation enthalpy:

| substituent | molecule | product | deprotonation enthalpy (kcal/mol) |
| --- | --- | --- | --- |
| isopropyl | CC(=O)C(N)C(=O)NCC(C)C | CC(=O)C([NH-])C(=O)NCC(C)C | 369.4 |
| carbamoyl | CC(=O)C(N)C(=O)NCC(N)=O | CC(=O)C([NH-])C(=O)NCC(N)=O | 359.9 |
| formyl | CC(=O)C(N)C(=O)NCC=O | CC(=O)C([NH-])C(=O)NCC=O | 365.5 |
| vinyl | C=CCNC(=O)C(N)C(C)=O | C=CCNC(=O)C([NH-])C(C)=O | 369.1 |
| tert-butyl | CC(=O)C(N)C(=O)NCC(C)(C)C | CC(=O)C([NH-])C(=O)NCC(C)(C)C | 369.0 |
| acetoxy | CC(=O)OCNC(=O)C(N)C(C)=O | CC(=O)OCNC(=O)C([NH-])C(C)=O | 365.3 |
| benzyl | CC(=O)C(N)C(=O)NCCc1ccccc1 | CC(=O)C([NH-])C(=O)NCCc1ccccc1 | 369.5 |
| phenyl | CC(=O)C(N)C(=O)NCc1ccccc1 | CC(=O)C([NH-])C(=O)NCc1ccccc1 | 368.3 |
| methoxy | COCNC(=O)C(N)C(C)=O | COCNC(=O)C([NH-])C(C)=O | 368.6 |